Isomers (calculated, isolated molecules, 298.15 K)

**C14H18N4O3S (±1.3 kJ/mol)**

isomer,ΔH relative to the lowest isomer listed (kJ/mol)
C[C@H](c1ccccc1)c1n[nH]c(NS(=O)(=O)[C@H]2CCCO2)n1,1.3
C[C@H](c1ccccc1)c1n[nH]c(NS(=O)(=O)[C@@H]2CCCO2)n1,0.0

**C18H27N3S (±1.3 kJ/mol)**

isomer,ΔH relative to the lowest isomer listed (kJ/mol)
c1nc2c(cc1NC[C@]13CCCC[C@H]1CCNC3)CCSC2,6.7
c1nc2c(cc1NC[C@]13CCCC[C@@H]1CCNC3)CCSC2,0.0

**C12H13ClO2 (±3 kJ/mol)**

isomer,ΔH relative to the lowest isomer listed (kJ/mol)
CC(=O)O[C@H]1CC[C@@H]1c1ccc(Cl)cc1,36.5
C=C[C@H](Cc1ccc(Cl)cc1)OC(C)=O,27.9
CC(C)C(=O)CC(=O)c1ccc(Cl)cc1,6.2
CC(=O)CCC(=O)Cc1ccc(Cl)cc1,0.0

**C8H9NO2 (±0.9 kJ/mol)**

isomer,ΔH relative to the lowest isomer listed (kJ/mol)
CC#C[C@H]1C(=O)N[C@@H]1[C@@H]1CO1,1.6
CC#C[C@H]1C(=O)N[C@H]1[C@H]1CO1,1.4
CC#C[C@H]1C(=O)N[C@@H]1[C@H]1CO1,1.1
CC#C[C@H]1C(=O)N[C@H]1[C@@H]1CO1,0.0

**C7H13NO2Si (±0.9 kJ/mol)**

isomer,ΔH relative to the lowest isomer listed (kJ/mol)
O=C(CC1CCC1)O/N=C/[SiH3],1.3
O=C(CC1CCC1)O/N=C\[SiH3],0.0

**C6H5F5O3 (±1 kJ/mol)**

isomer,ΔH relative to the lowest isomer listed (kJ/mol)
O=C(/C=C\C(F)F)OCOC(F)(F)F,10.1
O=C(/C=C/C(F)F)OCOC(F)(F)F,0.0

**C9H14O2 (±2 kJ/mol)**

isomer,ΔH relative to the lowest isomer listed (kJ/mol)
COc1ccc(C(C)(C)C)o1,33.1
CC(C)c1ccc(CCO)o1,0.0

**C10H16F3O2P (±1.1 kJ/mol)**

isomer,ΔH relative to the lowest isomer listed (kJ/mol)
C[P@](COC(F)(F)F)[C@H]1CCO[C@@H]2CC[C@H]21,42.8
C[P@](COC(F)(F)F)[C@H]1CCO[C@H]2CC[C@H]12,28.2
C[P@](COC(F)(F)F)[C@H]1CCO[C@@H]2CC[C@@H]21,3.1
C[P@](COC(F)(F)F)[C@H]1CCO[C@H]2CC[C@@H]12,0.0